Tautomeric equilibria (calculated, isolated molecules, 298.15 K, from a machine-learned potential, ±0.02 eV)

tautomer A,tautomer B,ΔH (A to B) (eV),ΔG (A to B) (eV)
C=CCS(=O)(=O)NC[N+](=O)[O-],C=CCS(=O)(=O)NC=[N+]([O-])O,0.459,0.451